Computed positions (Å) and forces (eV/Å, ±0.009), distorted molecules. Atoms in the order of the SMILES, hydrogens last

# C=CCOC(=O)CC(C)(C)C

Energy above the relaxed shape: 4.821 eV

atom	x (Å)	y (Å)	z (Å)	Fx (eV/Å)	Fy (eV/Å)	Fz (eV/Å)
C1	2.071	-3.001	-1.735	1.949	-0.851	1.053
C2	0.945	-2.393	-1.565	-4.986	0.368	0.865
C3	-0.109	-2.806	-0.548	8.411	-1.208	5.269
O4	-0.276	-1.791	0.541	1.066	-2.447	-0.980
C5	-1.086	-0.897	0.120	-2.192	4.156	0.565
O6	-1.658	-0.896	-0.952	0.222	-0.217	0.173
C7	-1.268	0.301	1.152	-1.263	0.238	-3.154
C8	-0.361	1.531	0.792	-0.188	-2.931	-7.548
C9	-0.435	2.546	1.720	-3.392	5.535	2.560
C10	-0.826	2.156	-0.753	-7.328	-9.643	4.915
C11	1.109	1.124	0.489	-4.087	2.334	9.852
H12	2.628	-2.717	-2.578	1.047	-0.008	-0.874
H13	2.523	-3.660	-0.958	-0.553	0.422	-0.873
H14	0.357	-1.770	-2.228	1.211	0.499	-0.835
H15	0.382	-3.722	0.056	-1.305	1.906	-1.160
H16	-0.952	-3.097	-0.919	-5.080	-1.234	-2.240
H17	-0.971	-0.036	2.090	0.244	-0.610	1.834
H18	-2.404	0.569	1.105	2.138	-0.290	0.255
H19	0.133	3.448	1.352	-0.452	-0.833	0.929
H20	-0.194	2.217	2.691	1.062	-0.118	1.329
H21	-1.593	2.935	1.952	2.683	-0.885	-1.024
H22	-0.374	2.886	-1.048	5.642	8.366	-2.791
H23	-0.795	1.348	-1.514	0.145	0.401	0.613
H24	-1.944	2.428	-0.683	1.572	-0.328	-0.004
H25	1.706	1.876	0.272	2.275	4.765	-0.272
H26	1.288	0.673	-0.276	0.971	-6.704	-8.472
H27	1.548	0.706	1.386	0.187	-0.683	0.017

# CC(=O)CO/C=C/CCl

Energy above the relaxed shape: 1.413 eV

atom	x (Å)	y (Å)	z (Å)	Fx (eV/Å)	Fy (eV/Å)	Fz (eV/Å)
C1	-0.119	-2.068	-1.148	2.079	3.618	1.735
C2	0.163	-1.894	0.374	-2.354	1.297	-2.597
O3	1.104	-2.271	0.949	3.710	-1.948	1.309
C4	-0.822	-1.154	1.203	1.921	4.071	0.373
O5	-1.517	-0.139	0.530	-1.990	0.625	-1.397
C6	-0.909	1.029	0.114	-4.575	-3.068	0.198
C7	0.296	1.281	0.390	5.359	2.752	-1.098
C8	0.812	2.573	-0.250	4.950	-1.650	3.673
Cl9	1.959	2.319	-1.638	-0.419	-0.223	0.179
H10	0.651	-2.701	-1.499	0.172	-1.066	-0.668
H11	0.114	-1.000	-1.600	-0.783	-2.022	0.753
H12	-1.135	-2.304	-1.222	-1.313	-0.599	-0.837
H13	-0.264	-0.587	2.022	-0.535	-1.489	-0.542
H14	-1.525	-1.814	1.552	-1.758	-1.428	1.118
H15	-1.603	1.661	-0.451	0.324	-0.311	0.391
H16	1.046	0.593	0.789	-0.500	0.367	0.082
H17	0.125	3.227	-0.559	-2.879	2.112	-1.236
H18	1.499	3.139	0.522	-1.411	-1.038	-1.434